Computed bonds broken and formed (isolated molecules, 298.15 K, bond dissociation enthalpies in kJ/mol, ±1.8 kJ/mol)

CCCC#CBr + F → CCCF + C#CBr: ΔH 64.2 kJ/mol
  broken: C-C in CCCC#CBr 520.7, F-H in F 570.3
  formed: C-F in CCCF 474.0, C-H in C#CBr 552.8